**Calculated bond lengths and angles of COC[C@@H]1C[C@H]1OC (isolated molecules, atoms numbered as in the SMILES, hydrogens last)**

| bond | length (Å) |
| --- | --- |
| C1-O2 | 1.408 |
| O2-C3 | 1.412 |
| C3-C4 | 1.492 |
| C4-C5 | 1.514 |
| C5-C6 | 1.487 |
| C6-O7 | 1.388 |
| O7-C8 | 1.416 |
| C6-C4 | 1.498 |

| angle | value (degrees) |
| --- | --- |
| C1-O2-C3 | 111.4 |
| O2-C3-C4 | 108.9 |
| C3-C4-C5 | 119.6 |
| C3-C4-C6 | 119.5 |
| C5-C4-C6 | 59.2 |
| C4-C5-C6 | 59.9 |
| C5-C6-O7 | 116.5 |
| C5-C6-C4 | 60.9 |
| O7-C6-C4 | 118.5 |
| C6-O7-C8 | 110.9 |